Pair of linked rings of single atoms of H and Li, H12Li12, calculated

Start (Å):
H 3.21 0.07 -0.01
H 2.54 1.44 0.02
Li 1.56 2.51 0.05
H 0.03 3.03 0.02
Li -1.61 2.71 0.10
Li -2.53 1.45 -0.02
Li -2.86 -0.01 -0.06
Li -2.52 -1.54 0.03
Li -1.59 -2.58 0.04
H 0.02 -2.92 0.02
H 1.31 -2.60 0.06
H 2.48 -1.52 0.00
H 6.17 -0.09 0.04
Li 5.55 0.02 1.55
Li 4.54 0.07 2.38
H 3.08 0.08 2.93
H 1.53 -0.02 2.74
H 0.50 -0.04 1.61
H 0.13 0.07 -0.01
Li 0.60 0.02 -1.42
Li 1.51 0.12 -2.69
H 3.05 0.01 -2.97
Li 4.51 -0.03 -2.60
Li 5.68 -0.07 -1.60

Relaxed: H2Li5, H2Li3, 2 HLi2 and 3 H2
Energy released: 3015 kJ/mol, ±2%

Heated to 2200 K, 1.5 ps at each temperature: H6Li10, 3 H2 and Li2